# Calculated vibrations (isolated molecules, harmonic)

## CN(C)[C@@H]1CCC=C1c1cccs1, C11H15NS

Frequencies (harmonic, cm-1): 34, 64, 98, 123, 138, 194, 247, 251, 262, 266, 304, 349, 417, 420, 495, 512, 576, 616, 662, 707, 708, 760, 778, 825, 843, 855, 875, 884, 921, 930, 966, 993, 1023, 1056, 1070, 1071, 1086, 1100, 1122, 1174, 1193, 1204, 1232, 1244, 1270, 1287, 1310, 1316, 1335, 1366, 1385, 1403, 1441, 1469, 1476, 1482, 1490, 1500, 1508, 1511, 1524, 1558, 1679, 2945, 2949, 3024, 3041, 3063, 3068, 3075, 3078, 3109, 3116, 3128, 3182, 3217, 3232, 3253
Zero-point energy: 149.3 kcal/mol
Entropy at 298.15 K (vibrations below 60 cm^-1 counted as 60): 462.9 J/(mol K)
Rotational constants (GHz): 1.250, 0.501, 0.395

## COC(=O)C1=CCC[C@@H]1C(=O)O, C8H10O4

Frequencies (harmonic, cm-1): 54, 92, 96, 118, 154, 168, 209, 234, 298, 328, 354, 423, 487, 520, 600, 678, 745, 767, 782, 811, 835, 869, 905, 921, 947, 986, 997, 1062, 1073, 1129, 1179, 1185, 1216, 1223, 1243, 1266, 1298, 1321, 1347, 1357, 1398, 1423, 1478, 1486, 1494, 1498, 1507, 1665, 1734, 1828, 3043, 3060, 3070, 3074, 3099, 3151, 3156, 3187, 3217, 3558
Zero-point energy: 110.7 kcal/mol
Entropy at 298.15 K (vibrations below 60 cm^-1 counted as 60): 439.2 J/(mol K)
Rotational constants (GHz): 1.515, 0.720, 0.535

## COC(=O)C1=CCC[C@@H]1C(C)=O, C9H12O3

Frequencies (harmonic, cm-1): 27, 55, 90, 113, 132, 162, 168, 180, 231, 252, 316, 328, 383, 434, 499, 572, 622, 687, 761, 789, 807, 856, 888, 911, 930, 956, 995, 1004, 1046, 1056, 1082, 1130, 1184, 1186, 1198, 1221, 1238, 1268, 1288, 1329, 1335, 1362, 1390, 1396, 1474, 1478, 1482, 1486, 1496, 1497, 1509, 1674, 1762, 1770, 3040, 3050, 3064, 3065, 3081, 3092, 3116, 3126, 3148, 3164, 3180, 3216
Zero-point energy: 124.1 kcal/mol
Entropy at 298.15 K (vibrations below 60 cm^-1 counted as 60): 461.5 J/(mol K)
Rotational constants (GHz): 1.369, 0.735, 0.546

## COC(=O)C1=CCC[C@@H]1C(C)C, C10H16O2

Frequencies (harmonic, cm-1): 48, 68, 96, 124, 147, 163, 182, 227, 241, 251, 264, 297, 346, 362, 388, 473, 527, 554, 704, 743, 788, 792, 845, 888, 894, 927, 931, 945, 972, 991, 1004, 1036, 1060, 1122, 1132, 1154, 1182, 1185, 1211, 1222, 1240, 1275, 1282, 1325, 1327, 1340, 1372, 1384, 1396, 1408, 1422, 1480, 1482, 1494, 1496, 1499, 1505, 1509, 1516, 1517, 1673, 1768, 3027, 3029, 3032, 3043, 3049, 3063, 3066, 3081, 3098, 3103, 3109, 3111, 3114, 3144, 3176, 3214
Zero-point energy: 153.9 kcal/mol
Entropy at 298.15 K (vibrations below 60 cm^-1 counted as 60): 466.9 J/(mol K)
Rotational constants (GHz): 1.442, 0.645, 0.523